Computed bonds broken and formed (gas phase, 298.15 K, bond dissociation enthalpies in kJ/mol, from a machine-learned potential, ±2 kJ/mol):

C=CCC(CO)=NO + chloromethane, CCl -> methane, C + C=CC(Cl)C(CO)=NO: ΔH -12.6 kJ/mol
  broken: H-C in C=CCC(CO)=NO 345.1, C-Cl in chloromethane, CCl 349.7
  formed: H-C in methane, C 438.0, C-Cl in C=CC(Cl)C(CO)=NO 269.4